Geometry, calculated (gas phase, Å, at the energy minimum)

21
C9H10O2
C 1.009 -0.390 -0.779
H 2.361 -0.083 -2.413
H 0.454 -1.158 -1.299
O -3.508 -0.269 -0.745
C -2.130 -0.641 -0.728
H 3.717 1.606 -1.213
H -3.575 0.633 -0.423
C 1.447 0.893 1.201
C 2.100 0.205 -1.404
C 2.539 1.483 0.581
C -1.688 -0.920 0.682
H 3.136 2.205 1.120
H -1.503 0.122 -1.187
O -2.645 -1.518 1.444
C 2.867 1.147 -0.729
H 1.196 1.159 2.219
C -0.497 -0.633 1.224
H -2.072 -1.546 -1.332
C 0.650 -0.041 0.527
H -3.480 -1.409 0.973
H -0.380 -0.845 2.279

Structure: OC/C(O)=C\c1ccccc1

17
C5H7F3O2
C -0.118 -0.111 0.512
H 0.909 2.465 -0.766
F 0.674 -1.792 -1.761
H 0.909 1.307 1.219
H -1.649 0.198 -0.864
C -0.136 -1.606 0.448
F 0.858 -3.513 -0.479
C -0.937 0.671 -0.204
H -1.447 2.527 0.756
O 0.822 0.352 1.372
H -1.389 2.604 -1.000
C -0.911 2.168 -0.123
O 0.416 2.691 0.028
H -1.104 -1.964 0.108
H 0.068 -2.017 1.435
C 0.896 -2.174 -0.497
F 2.139 -1.807 -0.185

Structure: OC/C=C(\O)CC(F)(F)F

21
C6H12O3
H -0.193 -2.110 1.277
C 1.582 -0.221 -0.669
H 1.589 -0.487 -2.774
C -1.170 -0.213 1.587
H -1.247 1.091 -1.002
O -1.950 1.052 -0.341
H -0.387 1.662 0.869
C 1.060 -0.602 0.504
H 2.605 -0.086 1.496
C -0.302 -1.160 0.751
O 1.746 -0.476 1.678
H 0.138 -1.103 -1.978
O 0.213 0.960 -2.220
H -0.729 -0.082 2.576
H -2.150 -0.673 1.718
C -1.350 1.150 0.939
H -0.802 -1.356 -0.194
H 2.573 0.222 -0.675
C 0.872 -0.297 -1.974
H -0.098 0.965 -3.129
H -2.002 1.762 1.563

Structure: OC/C=C(/O)CCCO